# Interaction energies (computed, isolated molecules, molecules kept rigid in the shapes that they have in contact, zero with the same shapes far apart, from a machine-learned potential, ±0.004 eV)

## CC(=O)OC=N and fluorobenzene (Fc1ccccc1), C···C

distance (Å): energy (eV)
2.93: -0.111
3.13: -0.199
3.33: -0.219
3.53: -0.208
3.73: -0.184
4.03: -0.145
4.33: -0.110
4.83: -0.069
5.33: -0.043
6.33: -0.019
7.33: -0.010
9.33: -0.003

## N[C@@H](CF)CBr and aniline (Nc1ccccc1), Br···H

2.64: -0.171
2.84: -0.276
3.04: -0.301
3.24: -0.286
3.44: -0.254
3.74: -0.199
4.04: -0.149
4.54: -0.089
5.04: -0.053
6.04: -0.020
7.04: -0.008
9.04: -0.002

## O=CCC(=O)[SiH3] and formaldehyde (C=O), Si···O

2.83: -0.183
3.03: -0.259
3.23: -0.278
3.43: -0.267
3.63: -0.243
3.93: -0.200
4.23: -0.160
4.73: -0.109
5.23: -0.075
6.23: -0.038
7.23: -0.022
9.23: -0.009

## Nc1ccn[nH]1 and water (O), N···H

1.61: -0.118
1.81: -0.346
2.01: -0.395
2.21: -0.369
2.41: -0.318
2.71: -0.238
3.01: -0.173
3.51: -0.103
4.01: -0.064
5.01: -0.029
6.01: -0.015
8.01: -0.006

## C#C[SiH2]C and c1cnc[nH]1, Si···N

3.24: -0.133
3.44: -0.222
3.64: -0.243
3.84: -0.231
4.04: -0.205
4.34: -0.161
4.64: -0.122
5.14: -0.075
5.64: -0.046
6.64: -0.019
7.64: -0.009
9.64: -0.002

## O=C(S)CCCl and hydrogen chloride (Cl), O···Cl

2.74: -0.089
2.94: -0.239
3.14: -0.273
3.34: -0.255
3.54: -0.219
3.84: -0.161
4.14: -0.112
4.64: -0.059
5.14: -0.031
6.14: -0.009
7.14: -0.003
9.14: 0.000